Geometry (computed, isolated molecules, Å, at the energy minimum)

27
C11H13NO2
C 1.734 -0.141 -0.646
H 0.023 2.289 -3.364
C -0.636 -1.476 2.581
H -0.114 -3.281 -2.714
C 0.704 -0.632 -1.628
H 0.489 -1.830 0.790
H 2.213 -0.997 -0.171
C -1.069 1.270 -1.720
H -0.874 -2.524 2.704
C -0.131 0.299 -2.409
H -1.167 1.541 4.012
H 2.492 0.432 -1.179
H 0.233 2.244 2.089
C -0.802 0.802 3.312
N 0.687 -1.907 -1.756
C -1.114 -0.545 3.490
H -2.032 1.411 -2.186
O -0.232 -2.329 -2.729
H -1.723 -0.859 4.325
H 0.948 2.151 -1.798
H -0.508 -0.127 -3.325
O 1.218 0.765 0.317
C -0.023 1.205 2.240
C 0.456 0.259 1.333
C 0.147 1.782 -2.420
C 0.148 -1.088 1.495
H -1.068 1.287 -0.642

Structure: O/N=C(/COc1ccccc1)C1CC1

25
C10H11NO3
C -0.881 0.405 0.857
H -1.586 3.500 2.033
H -0.627 0.801 -2.010
C -0.806 -1.684 -0.311
O -1.415 -0.421 -0.092
C 0.644 1.024 2.605
C -1.524 1.637 0.991
C 0.478 -1.054 -2.470
H 1.492 0.779 3.229
H 1.285 -1.400 -3.099
O 2.657 -1.975 -1.307
O -0.802 -1.004 -3.106
N 1.515 -2.059 -0.502
H -1.535 -2.241 -0.893
C 0.479 -1.591 -1.088
H 0.213 0.777 -3.654
H -0.617 -2.204 0.629
H 0.734 -0.844 1.559
H 3.327 -2.378 -0.752
H -2.372 1.850 0.356
C 0.210 0.093 1.662
C -1.079 2.550 1.933
C -0.158 0.230 -2.798
C 0.010 2.249 2.748
H 0.357 2.962 3.482

Structure: O/N=C(/COc1ccccc1)[C@@H]1CO1